Computed bond dissociation enthalpy by substituent (isolated molecules, 298.15 K, from a machine-learned potential, ±2 kJ/mol):

| substituent | molecule | product | bond dissociation enthalpy (kJ/mol) |
| --- | --- | --- | --- |
| aminomethyl | CN(CCN)C(=O)CC(F)(F)F | [CH3] + NCC[N]C(=O)CC(F)(F)F | 367 |
| H | CN(C)C(=O)CC(F)(F)F | [CH3] + C[N]C(=O)CC(F)(F)F | 370 |
| dimethylamino | CN(C)CN(C)C(=O)CC(F)(F)F | CN(C)C[N]C(=O)CC(F)(F)F + [CH3] | 372 |
| hydroxymethyl | CN(CCO)C(=O)CC(F)(F)F | [CH3] + O=C(CC(F)(F)F)[N]CCO | 372 |
| amino | CN(CN)C(=O)CC(F)(F)F | [CH3] + NC[N]C(=O)CC(F)(F)F | 374 |
| methyl | CCN(C)C(=O)CC(F)(F)F | CC[N]C(=O)CC(F)(F)F + [CH3] | 374 |
| trifluoromethyl | CN(CC(F)(F)F)C(=O)CC(F)(F)F | [CH3] + O=C(CC(F)(F)F)[N]CC(F)(F)F | 376 |
| ethynyl | C#CCN(C)C(=O)CC(F)(F)F | C#CC[N]C(=O)CC(F)(F)F + [CH3] | 378 |
| hydroxy | CN(CO)C(=O)CC(F)(F)F | [CH3] + O=C(CC(F)(F)F)[N]CO | 378 |
| acetoxy | CC(=O)OCN(C)C(=O)CC(F)(F)F | CC(=O)OC[N]C(=O)CC(F)(F)F + [CH3] | 379 |
| carboxy | CN(CC(=O)O)C(=O)CC(F)(F)F | [CH3] + O=C(O)C[N]C(=O)CC(F)(F)F | 380 |
| cyano | CN(CC#N)C(=O)CC(F)(F)F | [CH3] + N#CC[N]C(=O)CC(F)(F)F | 381 |
| formyl | CN(CC=O)C(=O)CC(F)(F)F | [CH3] + O=CC[N]C(=O)CC(F)(F)F | 381 |
| carbamoyl | CN(CC(N)=O)C(=O)CC(F)(F)F | [CH3] + NC(=O)C[N]C(=O)CC(F)(F)F | 381 |
| vinyl | C=CCN(C)C(=O)CC(F)(F)F | C=CC[N]C(=O)CC(F)(F)F + [CH3] | 381 |
| benzyl | CN(CCc1ccccc1)C(=O)CC(F)(F)F | [CH3] + O=C(CC(F)(F)F)[N]CCc1ccccc1 | 382 |
| fluoro | CN(CF)C(=O)CC(F)(F)F | [CH3] + O=C(CC(F)(F)F)[N]CF | 386 |
| acetamido | CC(=O)NCN(C)C(=O)CC(F)(F)F | CC(=O)NC[N]C(=O)CC(F)(F)F + [CH3] | 386 |
| bromo | CN(CBr)C(=O)CC(F)(F)F | [CH3] + O=C(CC(F)(F)F)[N]CBr | 389 |
| chloro | CN(CCl)C(=O)CC(F)(F)F | [CH3] + O=C(CC(F)(F)F)[N]CCl | 390 |